Calculated positions (bohr) and forces (hartree/bohr, ±0.00018), distorted molecules. Atoms in the order of the SMILES, hydrogens last

**CP(C)c1ccnc(B(O)O)n1**

Energy above the relaxed shape: 0.3025 hartree

atom x y z Fx Fy Fz
C1 -0.492 -4.696 1.485 -0.0034 -0.0436 0.0308
P2 1.299 -3.914 -1.346 0.0256 0.0506 0.0272
C3 -0.963 -4.460 -3.719 0.0078 0.0012 -0.0780
C4 0.956 -0.140 -1.297 -0.0252 -0.2860 0.4135
C5 1.336 1.035 -3.062 0.0689 0.1875 -0.3478
C6 1.171 3.496 -2.685 -0.0125 0.1776 0.0916
N7 0.671 4.712 0.014 0.0072 0.0533 -0.2073
C8 0.421 3.161 1.749 0.0039 -0.0016 0.0504
B9 -0.155 4.249 4.319 -0.0024 -0.0003 0.1403
O10 -0.195 2.212 6.329 0.0017 0.2068 0.0259
O11 -0.369 7.010 4.907 0.0017 -0.1040 -0.0308
N12 1.058 0.884 1.632 -0.0190 -0.1369 -0.0859
H13 0.647 -4.654 3.276 -0.0028 0.0078 -0.0215
H14 -2.272 -3.754 1.959 0.0030 0.0035 -0.0107
H15 -0.928 -6.825 1.391 0.0032 0.0283 -0.0050
H16 -1.234 -6.488 -3.889 -0.0133 -0.0013 0.0080
H17 -0.311 -4.050 -5.896 -0.0087 -0.0004 0.0569
H18 -2.566 -3.289 -3.315 -0.0188 -0.0060 -0.0044
H19 1.894 0.544 -5.050 -0.0143 -0.0109 0.0198
H20 1.353 5.172 -3.972 0.0010 -0.0284 0.0077
H21 -0.317 0.782 5.583 -0.0052 -0.1354 -0.0726
H22 -0.447 7.176 3.089 0.0015 0.0380 -0.0081

**C[S@@](=O)[C@@H]1O[C@H]1[C@H]1CO1**

Energy above the relaxed shape: 0.1837 hartree

atom x y z Fx Fy Fz
C1 2.153 4.819 1.470 0.0137 0.1054 -0.0340
S2 2.642 2.033 3.007 -0.0416 0.0337 0.1254
O3 0.344 1.960 4.981 0.0631 -0.0012 -0.0377
C4 1.546 0.550 0.616 -0.1031 -0.1595 -0.1740
O5 -0.884 1.258 -0.708 0.0134 -0.0423 0.0582
C6 -0.676 -1.517 0.905 -0.0061 0.1072 0.0194
C7 -1.389 -3.629 -0.560 0.0072 -0.0968 -0.1061
C8 -2.807 -3.767 -3.486 0.1113 0.1415 0.1120
O9 -0.146 -3.920 -3.195 -0.0187 0.0095 0.0170
H10 0.232 5.334 0.621 0.0199 -0.0190 0.0301
H11 3.323 5.147 -0.223 0.0056 -0.0209 0.0001
H12 3.007 6.469 2.557 -0.0223 -0.0219 0.0006
H13 2.310 -0.494 -1.212 0.0266 0.0339 0.0454
H14 -1.767 -1.387 2.705 0.0135 0.0071 -0.0150
H15 -1.181 -5.697 0.178 -0.0102 0.0476 0.0000
H16 -3.724 -5.227 -3.878 -0.0740 -0.1297 -0.0333
H17 -3.579 -1.936 -3.894 0.0017 0.0055 -0.0081